# Calculated electron affinities of radicals (isolated molecules, 298.15 K, ±0.017 eV)

radical    anion       electron affinity (eV)
COC(O)[S]  COC(O)[S-]  2.694